Proton affinities, computed (gas phase, 298.15 K, ±0.02 eV)

Cc1nc(Br)co1:

| ion formed | atom | proton affinity (eV) |
| --- | --- | --- |
| Cc1[nH+]c(Br)co1 | N | 9.173 |

Cc1nc(C#N)co1:

| ion formed | atom | proton affinity (eV) |
| --- | --- | --- |
| Cc1[nH+]c(C#N)co1 | N | 8.754 |
| Cc1nc(C#[NH+])co1 | N | 8.235 |

Cc1nc(C(C)C)co1:

| ion formed | atom | proton affinity (eV) |
| --- | --- | --- |
| Cc1[nH+]c(C(C)C)co1 | N | 9.617 |

Cc1nc(C=O)co1:

| ion formed | atom | proton affinity (eV) |
| --- | --- | --- |
| Cc1[nH+]c(C=O)co1 | N | 9.178 |
| Cc1nc(C=[OH+])co1 | O | 8.741 |

Cc1nc(CO)co1:

| ion formed | atom | proton affinity (eV) |
| --- | --- | --- |
| Cc1[nH+]c(CO)co1 | N | 9.563 |